Calculated interaction energies of CSC (dimethyl sulfide) and O=C=O (carbon dioxide), S···C (gas phase, molecules kept rigid in the shapes that they have in contact, zero with the same shapes far apart, ±0.004 eV)

distance (Å): interaction energy (eV)
- 2.93: -0.049
- 3.13: -0.116
- 3.33: -0.131
- 3.53: -0.122
- 3.73: -0.105
- 4.03: -0.078
- 4.33: -0.056
- 4.83: -0.032
- 5.33: -0.018
- 6.33: -0.007
- 7.33: -0.003
- 9.33: -0.001